Bond dissociation enthalpies of C#CCC=CSC (calculated, gas phase, 298.15 K, from a machine-learned potential, ±0.4 kcal/mol)

bond: radicals formed | bond dissociation enthalpy (kcal/mol)
- C-S: C#CCC=C[S] + methyl radical, [CH3] | 66.6
- C-H: C#C[CH]C=CSC + hydrogen atom, [H] | 75.7
- C-S: [CH]=CCC#C + C[S] | 85.6
- C-C: C#C[CH2] + [CH]=CSC | 89.7
- C-H: C#CCC=CS[CH2] + hydrogen atom, [H] | 93.8
- C-H: C#CCC=[C]SC + hydrogen atom, [H] | 103.4
- C-C: [C]#C + [CH2]C=CSC | 106.6
- C-H: C#CC[C]=CSC + hydrogen atom, [H] | 109.8
- C-H: [C]#CCC=CSC + hydrogen atom, [H] | 133.3